**Computed reaction energies (isolated molecules, 298.15 K, machine-learned potential, ±2 kJ/mol)**

reaction,heat of reaction (kJ/mol)
C1CC2CSC2N1 + OO = O=S1CC2CCNC21 + O,-217
NCc1cnc(Br)s1 + Cl = NCc1cnc(Cl)s1 + Br,5
NCC1(N)COCO1 + ClCl = NC(Cl)C1(N)COCO1 + Cl,-140
CN(C)CC#CCCl + [H][H] = CN(C)CC=CCCl,-179
C=CCS(=O)(=O)NCC + ClCl = C=CCS(=O)(=O)NCCCl + Cl,-118
FC(F)C1CCCS1 + OO = O=S1CCCC1C(F)F + O,-207
OCC1CN1 + C = CC1CN1 + CO,31
CC(C)(C)N1CC1 + ClCl = CC(C)(C)N1CC1Cl + Cl,-128